# Bond dissociation enthalpy by substituent (calculated, gas phase, 298.15 K, from a machine-learned potential, ±2 kJ/mol)

substituent	molecule	product	bond dissociation enthalpy (kJ/mol)
nitro	Cc1c[nH]c([N+](=O)[O-])n1	CC1=C[N]C([N+](=O)[O-])=N1 + [H]	409.5
cyclopropyl	Cc1c[nH]c(C2CC2)n1	CC1=C[N]C(C2CC2)=N1 + [H]	368.9
acetamido	CC(=O)Nc1nc(C)c[nH]1	CC(=O)NC1=NC(C)=C[N]1 + [H]	368.8
methoxy	COc1nc(C)c[nH]1	COC1=NC(C)=C[N]1 + [H]	356.9
benzyl	Cc1c[nH]c(Cc2ccccc2)n1	CC1=C[N]C(Cc2ccccc2)=N1 + [H]	384.0
methylsulfonyl	Cc1c[nH]c(S(C)(=O)=O)n1	CC1=C[N]C(S(C)(=O)=O)=N1 + [H]	410.5
acetoxy	CC(=O)Oc1nc(C)c[nH]1	CC(=O)OC1=NC(C)=C[N]1 + [H]	382.6
vinyl	C=Cc1nc(C)c[nH]1	C=CC1=NC(C)=C[N]1 + [H]	364.0

substituent	molecule	product	bond dissociation enthalpy (kJ/mol)
carbamoyl	CS(=O)(=O)c1cccc(C(=O)NCC(N)=O)c1	CS(=O)(=O)c1cccc(C(=O)N[CH]C(N)=O)c1 + [H]	354.8
ethynyl	C#CCNC(=O)c1cccc(S(C)(=O)=O)c1	C#C[CH]NC(=O)c1cccc(S(C)(=O)=O)c1 + [H]	344.1
hydroxymethyl	CS(=O)(=O)c1cccc(C(=O)NCCO)c1	CS(=O)(=O)c1cccc(C(=O)N[CH]CO)c1 + [H]	388.6
isopropyl	CC(C)CNC(=O)c1cccc(S(C)(=O)=O)c1	CC(C)[CH]NC(=O)c1cccc(S(C)(=O)=O)c1 + [H]	392.5
acetamido	CC(=O)NCNC(=O)c1cccc(S(C)(=O)=O)c1	CC(=O)N[CH]NC(=O)c1cccc(S(C)(=O)=O)c1 + [H]	381.2
aminomethyl	CS(=O)(=O)c1cccc(C(=O)NCCN)c1	CS(=O)(=O)c1cccc(C(=O)N[CH]CN)c1 + [H]	384.6
trifluoromethyl	CS(=O)(=O)c1cccc(C(=O)NCC(F)(F)F)c1	CS(=O)(=O)c1cccc(C(=O)N[CH]C(F)(F)F)c1 + [H]	399.7
methyl	CCNC(=O)c1cccc(S(C)(=O)=O)c1	C[CH]NC(=O)c1cccc(S(C)(=O)=O)c1 + [H]	386.9